Calculated isomers of C5H11NO2 (isolated molecules, 298.15 K, from a machine-learned potential, ±0.4 kcal/mol)

| isomer | enthalpy above the lowest of these (kcal/mol) |
| --- | --- |
| CCOC(=O)[C@H](C)N | 1.5 |
| CCC[C@H](CO)N=O | 63.9 |
| CC(=O)C[C@](C)(N)O | 0.0 |
| CCC(=O)NCCO | 0.6 |